Bond strengths (calculated, gas phase, 298.15 K, ±1.9 kJ/mol)

CCC(=O)NCSC:

| bond | radicals formed | bond dissociation enthalpy (kJ/mol) |
| --- | --- | --- |
| C-S | [CH2]NC(=O)CC + C[S] | 282.8 |
| C-S | CCC(=O)NC[S] + [CH3] (methyl radical) | 314.0 |
| C-C | [CH3] (methyl radical) + [CH2]C(=O)NCSC | 360.9 |
| C-C | [CH2]C (ethyl radical) + CSCN[C]=O | 365.7 |
| C-N | CCC([NH])=O + [CH2]SC | 370.7 |
| C-H | CCC(=O)N[CH]SC + [H] (hydrogen atom) | 384.1 |
| C-H | C[CH]C(=O)NCSC + [H] (hydrogen atom) | 390.2 |
| C-H | [CH2]SCNC(=O)CC + [H] (hydrogen atom) | 394.3 |
| C-N | CC[C]=O + CSC[NH] | 402.9 |
| C-H | [CH2]CC(=O)NCSC + [H] (hydrogen atom) | 425.7 |
| N-H | CCC(=O)[N]CSC + [H] (hydrogen atom) | 447.5 |

CCCC(=O)NC:

| bond | radicals formed | bond dissociation enthalpy (kJ/mol) |
| --- | --- | --- |
| C-C | [CH2]C (ethyl radical) + [CH2]C(=O)NC | 358.9 |
| C-C | [CH2]CC + CN[C]=O | 367.6 |
| C-C | [CH3] (methyl radical) + [CH2]CC(=O)NC | 375.4 |
| C-H | [CH2]NC(=O)CCC + [H] (hydrogen atom) | 391.9 |
| C-H | CC[CH]C(=O)NC + [H] (hydrogen atom) | 395.5 |
| C-N | CCCC([NH])=O + [CH3] (methyl radical) | 395.9 |
| C-N | CCC[C]=O + C[NH] | 403.1 |
| C-H | C[CH]CC(=O)NC + [H] (hydrogen atom) | 415.9 |
| C-H | [CH2]CCC(=O)NC + [H] (hydrogen atom) | 425.6 |
| N-H | CCCC(=O)[N]C + [H] (hydrogen atom) | 448.9 |

CCCC(=O)NCC:

| bond | radicals formed | bond dissociation enthalpy (kJ/mol) |
| --- | --- | --- |
| C-C | [CH2]NC(=O)CCC + [CH3] (methyl radical) | 349.9 |
| C-C | [CH2]C (ethyl radical) + [CH2]C(=O)NCC | 359.0 |
| C-C | [CH2]CC + CCN[C]=O | 367.6 |
| C-C | [CH3] (methyl radical) + [CH2]CC(=O)NCC | 377.0 |
| C-H | C[CH]NC(=O)CCC + [H] (hydrogen atom) | 388.9 |
| C-H | CC[CH]C(=O)NCC + [H] (hydrogen atom) | 395.4 |
| C-N | CCCC([NH])=O + [CH2]C (ethyl radical) | 400.2 |
| C-N | CCC[C]=O + CC[NH] | 403.6 |
| C-H | C[CH]CC(=O)NCC + [H] (hydrogen atom) | 415.3 |
| C-H | [CH2]CCC(=O)NCC + [H] (hydrogen atom) | 425.3 |
| C-H | [CH2]CNC(=O)CCC + [H] (hydrogen atom) | 427.6 |
| N-H | CCCC(=O)[N]CC + [H] (hydrogen atom) | 451.0 |